# Computed conformers of c1cc(/N=N/c2nc3c(o2)NCCC3)c2nccnc2c1 (gas phase, atoms numbered as in the SMILES, hydrogens last, machine-learned potential, ±0.4 kJ/mol)

{"conformer": "1", "shape": "C2-C3-N4-N5 -23°; N4-N5-C6-N7 178°", "relative_energy_kj_per_mol": 0.00}
{"conformer": "2", "shape": "C2-C3-N4-N5 -24°; N4-N5-C6-N7 180°", "relative_energy_kj_per_mol": 0.27}
{"conformer": "3", "shape": "C2-C3-N4-N5 -137°; N4-N5-C6-N7 -177°", "relative_energy_kj_per_mol": 8.77}
{"conformer": "4", "shape": "C2-C3-N4-N5 29°; N4-N5-C6-N7 6°", "relative_energy_kj_per_mol": 9.11}